**Reaction enthalpies from bond strengths, calculated (isolated molecules, 298.15 K, bond dissociation enthalpies in kJ/mol, machine-learned potential, ±2 kJ/mol)**

CCc1coc(C)n1 + OO → Cc1nc(O)co1 + CCO
Broken: C-C in CCc1coc(C)n1 461.7, O-O in OO 209.5
Formed: C-O in Cc1nc(O)co1 492.5, C-O in CCO 392.7
ΔH = 671.2 - 885.2 = -214.0 kJ/mol

CCc1coc(CC)n1 + CCl → CCc1coc(C)n1 + CCCl
Broken: C-C in CCc1coc(CC)n1 468.4, C-Cl in CCl 349.7
Formed: C-C in CCc1coc(C)n1 473.2, C-Cl in CCCl 354.2
ΔH = 818.1 - 827.4 = -9.3 kJ/mol